# Bond dissociation enthalpy by substituent, calculated (gas phase, 298.15 K, machine-learned potential, ±0.5 kcal/mol)

substituent: molecule, product, bond dissociation enthalpy (kcal/mol)
- methylthio: CSc1ccc(S(C)=O)[nH]1, CSC1=CC=C(S(C)=O)[N]1 + [H], 86.6
- mercapto: CS(=O)c1ccc(S)[nH]1, CS(=O)C1=CC=C(S)[N]1 + [H], 87.0
- 4-methylphenyl: Cc1ccc(-c2ccc(S(C)=O)[nH]2)cc1, Cc1ccc(C2=CC=C(S(C)=O)[N]2)cc1 + [H], 87.5
- 4-chlorophenyl: CS(=O)c1ccc(-c2ccc(Cl)cc2)[nH]1, CS(=O)C1=CC=C(c2ccc(Cl)cc2)[N]1 + [H], 88.0
- bromo: CS(=O)c1ccc(Br)[nH]1, CS(=O)C1=CC=C(Br)[N]1 + [H], 89.9
- H: CS(=O)c1ccc[nH]1, CS(=O)C1=CC=C[N]1 + [H], 94.8
- nitro: CS(=O)c1ccc([N+](=O)[O-])[nH]1, CS(=O)C1=CC=C([N+](=O)[O-])[N]1 + [H], 97.5

- dimethylamino: CN(C)CC(=O)CC(C)(C)C, CN(C)CC(=O)[CH]C(C)(C)C + [H], 91.6
- fluoro: CC(C)(C)CC(=O)CF, CC(C)(C)[CH]C(=O)CF + [H], 91.6
- ethynyl: C#CCC(=O)CC(C)(C)C, C#CCC(=O)[CH]C(C)(C)C + [H], 91.8
- methylsulfonyl: CC(C)(C)CC(=O)CS(C)(=O)=O, CC(C)(C)[CH]C(=O)CS(C)(=O)=O + [H], 91.9
- methylthio: CSCC(=O)CC(C)(C)C, CSCC(=O)[CH]C(C)(C)C + [H], 92.1
- hydroxymethyl: CC(C)(C)CC(=O)CCO, CC(C)(C)[CH]C(=O)CCO + [H], 92.2
- acetyl: CC(=O)CC(=O)CC(C)(C)C, CC(=O)CC(=O)[CH]C(C)(C)C + [H], 92.3
- methyl: CCC(=O)CC(C)(C)C, CCC(=O)[CH]C(C)(C)C + [H], 92.4
- hydroxy: CC(C)(C)CC(=O)CO, CC(C)(C)[CH]C(=O)CO + [H], 92.4
- amino: CC(C)(C)CC(=O)CN, CC(C)(C)[CH]C(=O)CN + [H], 92.5
- isopropyl: CC(C)CC(=O)CC(C)(C)C, CC(C)CC(=O)[CH]C(C)(C)C + [H], 92.6
- dimethoxyphosphoryl: COP(=O)(CC(=O)CC(C)(C)C)OC, COP(=O)(CC(=O)[CH]C(C)(C)C)OC + [H], 92.6

- aminomethyl: CC(=O)OCOC(=O)C(N)CN, CC(=O)OC[O] + NCC(N)[C]=O, 95.4
- amino: CC(=O)OCOC(=O)C(N)N, CC(=O)OC[O] + NC(N)[C]=O, 95.9
- fluoro: CC(=O)OCOC(=O)C(N)F, CC(=O)OC[O] + NC(F)[C]=O, 96.5
- formyl: CC(=O)OCOC(=O)C(N)C=O, CC(=O)OC[O] + NC([C]=O)C=O, 96.6
- trifluoromethyl: CC(=O)OCOC(=O)C(N)C(F)(F)F, CC(=O)OC[O] + NC([C]=O)C(F)(F)F, 97.1
- acetyl: CC(=O)OCOC(=O)C(N)C(C)=O, CC(=O)OC[O] + CC(=O)C(N)[C]=O, 97.2
- cyano: CC(=O)OCOC(=O)C(N)C#N, CC(=O)OC[O] + N#CC(N)[C]=O, 97.5
- hydroxy: CC(=O)OCOC(=O)C(N)O, CC(=O)OC[O] + NC(O)[C]=O, 97.8
- carbamoyl: CC(=O)OCOC(=O)C(N)C(N)=O, CC(=O)OC[O] + NC(=O)C(N)[C]=O, 97.8
- nitro: CC(=O)OCOC(=O)C(N)[N+](=O)[O-], CC(=O)OC[O] + NC([C]=O)[N+](=O)[O-], 98.2
- acetamido: CC(=O)NC(N)C(=O)OCOC(C)=O, CC(=O)NC(N)[C]=O + CC(=O)OC[O], 99.4
- methylsulfonyl: CC(=O)OCOC(=O)C(N)S(C)(=O)=O, CC(=O)OC[O] + CS(=O)(=O)C(N)[C]=O, 99.6